Calculated proton affinities of CC#CCN=CB(O)O (gas phase, 298.15 K, ±0.5 kcal/mol)

ion formed	atom	proton affinity (kcal/mol)
CC#CC[NH+]=CB(O)O	N	221.9
CC#CCN=CB(O)[OH2+]	O	179.0